## Reaction energies (computed, gas phase, 298.15 K, ±3 kJ/mol)

| reaction | type | reaction enthalpy (kJ/mol) | Gibbs energy of reaction (kJ/mol) |
| --- | --- | --- | --- |
| COOc1cccc(C)c1 + ClCl ⇌ COOc1cccc(CCl)c1 + Cl | chlorination of a saturated carbon | -115 | -110 |
| COOc1cccc(CC(=O)OC)c1 + ClCl ⇌ COC(=O)Cc1cccc(OOCCl)c1 + Cl | chlorination of a saturated carbon | -125 | -120 |
| COOc1cccc(CC2CC2)c1 + [H][H] ⇌ CCCCc1cccc(OOC)c1 | opening of the three-membered ring with hydrogen | -152 | -119 |
| COOc1cccc(COC(C)=O)c1 + C ⇌ COC(C)=O + COOc1cccc(C)c1 | exchange of groups with methane | 18 | 3 |